# Calculated proton affinities (gas phase, 298.15 K, ±0.03 eV)

## CN(C)COCOCc1ccco1

ion formed: atom, proton affinity (eV)
C[NH+](C)COCOCc1ccco1: N, 10.226

## O=Cc1ccc2ccc(CO)nc2c1

O=Cc1ccc2ccc(CO)[nH+]c2c1: N, 9.834
OCc1ccc2ccc(C=[OH+])cc2n1: O, 8.744

## COC(=O)COc1cccc(NC(C)=O)c1

COC(=O)COc1cccc(NC(C)=[OH+])c1: O, 9.585
COC(=[OH+])COc1cccc(NC(C)=O)c1: O, 9.039
COC(=O)C[OH+]c1cccc(NC(C)=O)c1: O, 8.693